# Calculated enthalpies of isomers (gas phase, 298.15 K, ±1.9 kJ/mol)

## C4H8FNOS

| isomer | ΔH relative to the lowest isomer listed (kJ/mol) |
| --- | --- |
| CC(=O)NCSCF | 0.0 |
| CSCNC(=O)CF | 2.3 |

## C6H7O4PS

| isomer | ΔH relative to the lowest isomer listed (kJ/mol) |
| --- | --- |
| O=P(O)(O)O/C=C\c1cccs1 | 64.7 |
| O=P(O)(O)Oc1cccc(S)c1 | 0.0 |